Calculated positions (Å), relaxed positions (Å), forces (eV/Å, ±0.009) and work on the way back, half of force times distance (eV), distorted molecules. Atoms in the order of the SMILES, hydrogens last

O=C[C@@H](F)/C=C/C1CC1

18
positions, relaxed positions, forces, work
O 0.708 1.892 3.308 0.753 1.877 3.243 4.520 -1.001 -6.200 0.311
C 1.428 1.814 2.106 1.309 1.949 2.179 -8.208 2.128 7.687 0.913
C 0.619 2.010 0.946 0.556 2.007 0.862 -3.998 1.102 -4.124 0.297
F 1.434 2.439 -0.180 1.416 2.512 -0.094 -0.725 -0.345 1.721 0.068
C -0.074 0.713 0.535 0.087 0.633 0.499 5.172 -0.260 -4.219 0.503
C 0.529 0.035 -0.520 0.506 -0.028 -0.578 -2.198 -2.262 0.620 0.079
C -0.008 -1.456 -1.029 0.047 -1.376 -0.979 6.181 2.572 4.426 0.384
C -1.118 -1.577 -1.749 -1.184 -1.508 -1.844 -7.156 2.731 0.043 0.328
C -1.507 -2.241 -0.389 -1.202 -1.987 -0.420 0.084 14.505 -7.532 1.972
H 2.415 1.911 2.020 2.407 1.950 2.077 4.185 -0.292 0.156 -0.018
H -0.382 2.727 0.903 -0.282 2.698 0.967 3.124 -0.899 1.058 0.203
H -0.569 0.146 1.203 -0.609 0.193 1.203 -2.249 -1.219 2.178 0.016
H 1.405 0.378 -1.105 1.220 0.453 -1.237 -0.950 0.099 0.444 0.062
H 0.948 -2.059 -1.261 0.845 -2.066 -1.219 -1.957 0.499 0.438 0.108
H -1.807 -0.762 -2.169 -1.718 -0.597 -2.066 1.150 -0.025 1.752 0.139
H -1.153 -2.063 -2.585 -1.173 -2.242 -2.635 0.367 -4.234 -4.241 0.481
H -1.255 -3.040 -0.255 -1.200 -3.051 -0.244 4.372 -15.815 2.532 0.221
H -1.768 -1.647 0.346 -1.779 -1.413 0.288 -1.720 2.714 3.264 0.232

Sum of the work: 6.300 eV. Energy above the relaxed shape: 6.797 eV

O/C=C\[C@@H]1C[C@@H]1c1ccc(C(F)(F)F)cc1

27
positions, relaxed positions, forces, work
O -1.606 3.798 1.088 -1.581 3.804 1.093 -0.029 -2.411 0.205 -0.007
C -1.747 2.927 -0.014 -1.783 2.971 0.039 -1.002 -0.744 2.133 0.058
C -2.031 1.582 0.067 -1.945 1.647 0.109 1.994 4.520 4.074 0.318
C -1.943 0.894 1.409 -1.938 0.888 1.383 0.613 -0.511 -0.850 0.014
C -0.813 0.987 2.458 -0.793 1.018 2.360 2.461 1.175 -6.946 0.383
C -0.963 -0.270 1.569 -0.966 -0.262 1.592 -1.249 -0.787 2.303 0.025
C -0.017 -0.693 0.519 -0.025 -0.690 0.529 0.215 2.501 0.214 0.004
C -0.010 -2.017 0.102 -0.011 -2.035 0.154 -0.136 -0.572 0.423 0.016
C 0.827 -2.524 -0.841 0.839 -2.499 -0.841 1.313 0.462 -1.119 0.014
C 1.720 -1.558 -1.464 1.694 -1.610 -1.479 -1.675 -4.299 -0.606 0.138
C 2.547 -2.080 -2.593 2.603 -2.069 -2.577 2.816 3.879 0.338 0.103
F 2.733 -3.329 -2.596 2.687 -3.401 -2.645 -0.267 -3.012 -0.127 0.118
F 2.171 -1.669 -3.805 2.182 -1.643 -3.779 -0.563 -0.175 -0.007 -0.005
F 3.862 -1.539 -2.468 3.847 -1.598 -2.423 -1.320 -0.278 -0.018 0.018
C 1.677 -0.278 -1.150 1.696 -0.266 -1.120 -1.885 3.316 3.577 0.056
C 0.809 0.269 -0.055 0.845 0.188 -0.124 1.374 -6.266 -3.466 0.398
H -1.632 3.201 1.895 -1.586 3.273 1.896 0.081 1.112 -1.346 0.041
H -1.775 3.517 -0.889 -1.798 3.508 -0.896 0.114 0.194 -0.951 0.001
H -2.084 1.106 -0.804 -2.109 1.115 -0.816 -0.412 -2.244 -3.153 0.014
H -2.904 0.754 1.827 -2.910 0.716 1.831 -0.815 -0.460 0.545 0.012
H -1.054 0.959 3.417 -1.005 0.994 3.418 -0.850 -0.186 3.896 -0.022
H 0.064 1.656 2.094 0.036 1.650 2.074 -1.557 -1.141 1.167 0.014
H -1.356 -1.138 2.163 -1.372 -1.088 2.160 0.223 0.892 -0.734 0.022
H -0.672 -2.654 0.630 -0.674 -2.729 0.652 -0.563 -0.690 0.271 0.029
H 0.860 -3.607 -1.126 0.839 -3.543 -1.116 -0.115 1.307 0.362 0.045
H 2.346 0.395 -1.565 2.367 0.423 -1.614 1.119 1.111 -1.031 0.053
H 0.845 1.236 0.197 0.862 1.235 0.140 0.116 3.308 0.844 -0.025

Sum of the work: 1.834 eV. Energy above the relaxed shape: 1.844 eV

COC(CN)(OC)c1ccc(Cl)cc1

28
positions, relaxed positions, forces, work
C -0.222 -1.990 1.633 -0.114 -1.964 1.676 3.624 0.407 0.891 0.220
O -0.280 -1.946 0.211 -0.333 -1.879 0.275 -1.501 -1.441 1.818 0.050
C -0.576 -0.711 -0.092 -0.580 -0.578 -0.202 0.908 5.733 -7.060 0.768
C -0.901 -0.681 -1.718 -0.812 -0.756 -1.709 0.597 -6.137 0.822 0.260
N -1.299 0.462 -2.383 -1.151 0.458 -2.426 8.467 -2.839 -3.754 0.713
O -1.638 0.034 0.398 -1.695 0.004 0.435 -1.819 -0.799 1.975 0.100
C -2.898 -0.633 0.249 -2.910 -0.715 0.292 3.298 -4.149 7.316 0.308
C 0.649 0.279 -0.027 0.595 0.345 0.056 -7.511 4.562 4.387 0.535
C 0.500 1.708 0.557 0.433 1.639 0.540 2.900 -4.661 -3.027 0.089
C 1.616 2.522 0.654 1.534 2.469 0.728 -4.912 1.865 2.804 0.256
C 2.842 2.028 0.606 2.801 1.993 0.427 2.796 -3.133 -4.289 0.381
Cl 4.176 3.105 0.628 4.176 3.020 0.660 0.494 0.007 0.448 0.007
C 2.942 0.760 -0.137 2.987 0.704 -0.058 4.798 -0.177 3.145 0.237
C 1.838 -0.101 -0.192 1.880 -0.112 -0.243 8.011 -4.981 -4.027 0.298
H -1.049 -1.475 2.195 -0.979 -1.606 2.233 0.577 -1.118 -0.793 0.078
H 0.774 -1.395 1.869 0.763 -1.389 1.976 -1.954 -0.949 0.124 0.015
H 0.066 -3.036 1.797 0.050 -3.016 1.892 -0.897 0.336 0.803 0.049
H -1.597 -1.588 -1.913 -1.602 -1.494 -1.845 0.388 1.487 0.649 0.091
H 0.004 -1.173 -2.189 0.092 -1.186 -2.136 -0.556 1.103 0.306 -0.024
H -0.392 0.972 -2.403 -0.371 1.102 -2.403 -1.692 0.636 -0.329 0.024
H -1.980 0.908 -2.042 -1.919 0.929 -1.967 -6.270 4.464 3.488 -0.014
H -3.294 -0.566 -0.625 -3.333 -0.599 -0.707 -1.920 -0.203 -5.848 0.281
H -2.780 -1.853 0.763 -2.769 -1.776 0.497 -0.351 3.247 -2.278 0.426
H -3.629 -0.300 0.934 -3.598 -0.291 1.018 -0.305 1.208 0.994 0.042
H -0.444 1.988 0.755 -0.558 1.996 0.777 -2.925 1.281 0.689 0.179
H 1.352 3.485 1.138 1.413 3.473 1.106 0.779 -0.356 -0.642 0.036
H 4.166 0.242 -0.182 3.982 0.353 -0.284 -4.006 1.755 -0.218 0.477
H 2.118 -1.207 -0.697 2.014 -1.121 -0.607 -1.017 2.852 1.606 0.248

Sum of the work: 6.132 eV. Energy above the relaxed shape: 6.302 eV

C#CCOC(=O)OCC(F)(F)F

17
positions, relaxed positions, forces, work
C -2.672 0.803 -2.928 -2.672 0.803 -2.928 -0.023 -0.013 -0.013 0.000
C -1.985 1.321 -2.087 -1.985 1.321 -2.087 0.019 0.002 0.005 0.000
C -1.147 1.958 -1.077 -1.147 1.958 -1.077 0.011 0.026 0.024 0.000
O 0.076 1.235 -0.868 0.076 1.235 -0.868 0.031 -0.011 0.020 0.000
C -0.055 0.163 -0.089 -0.055 0.163 -0.089 0.137 -0.327 0.100 0.000
O -1.053 -0.201 0.463 -1.053 -0.201 0.463 -0.063 -0.038 0.051 0.000
O 1.145 -0.439 -0.044 1.145 -0.439 -0.044 0.512 -0.526 -0.172 0.000
C 1.270 -1.624 0.772 1.222 -1.564 0.811 -3.998 4.099 2.887 0.275
C 1.889 -1.168 2.108 1.889 -1.168 2.108 0.254 -0.549 -0.633 0.000
F 3.139 -0.746 1.915 3.139 -0.746 1.915 0.099 0.112 0.102 0.000
F 1.936 -2.225 2.924 1.936 -2.225 2.924 -0.004 -0.013 0.162 0.000
F 1.226 -0.193 2.727 1.226 -0.193 2.727 -0.052 -0.249 -0.367 0.000
H -3.283 0.340 -3.663 -3.283 0.340 -3.663 0.007 0.005 0.001 0.000
H -1.684 2.042 -0.135 -1.684 2.042 -0.135 -0.007 0.002 -0.003 0.000
H -0.829 2.942 -1.409 -0.829 2.942 -1.409 -0.005 -0.015 0.001 0.000
H 1.840 -2.309 0.319 1.840 -2.309 0.319 2.115 -2.398 -1.760 0.000
H 0.233 -1.958 1.032 0.233 -1.958 1.032 0.969 -0.107 -0.404 0.000

Sum of the work: 0.275 eV. Energy above the relaxed shape: 0.263 eV